Conformers (computed, isolated molecules, atoms numbered as in the SMILES, hydrogens last, machine-learned potential, ±0.4 kJ/mol)

**CC(=O)[C@@H]1CC[C@H](Br)C1=O**

conformer: shape | ΔE (kJ/mol)
1: C1-C2-C4-C5 -171° | 0.0
2: C1-C2-C4-C5 -170° | 2.1
3: C1-C2-C4-C5 89° | 6.2

19
CC(=O)[C@@H]1CC[C@H](Br)C1=O conformer 1, 0.0 kJ/mol
C 2.6327 -0.8496 0.1897
C 1.5459 -0.2017 -0.6182
O 1.7686 0.5303 -1.5532
C 0.1114 -0.5261 -0.1990
C -0.9667 -0.0381 -1.1636
C -2.1433 0.3757 -0.2691
C -1.4840 0.9638 0.9614
Br -0.8161 2.7641 0.6028
C -0.2388 0.1113 1.1552
O 0.3288 -0.0714 2.2001
H 2.6014 -1.9279 0.0258
H 2.4576 -0.6817 1.2517
H 3.5991 -0.4604 -0.1138
H 0.0580 -1.6052 -0.0276
H -1.2476 -0.7987 -1.8876
H -0.5820 0.8205 -1.7106
H -2.8314 1.0645 -0.7516
H -2.7083 -0.5055 0.0477
H -2.0853 1.0362 1.8598

19
CC(=O)[C@@H]1CC[C@H](Br)C1=O conformer 2, 2.1 kJ/mol
C 1.6475 0.5640 -2.0685
C 0.9062 0.9371 -0.8184
O 1.3116 1.7559 -0.0267
C -0.4241 0.2128 -0.5849
C -1.2341 0.8155 0.5615
C -0.7486 0.0620 1.8069
C -0.6135 -1.3648 1.3045
Br 0.5229 -2.5008 2.3646
C -0.1173 -1.2223 -0.1324
O 0.4136 -2.0733 -0.7933
H 1.0847 0.9229 -2.9316
H 1.7113 -0.5203 -2.1532
H 2.6346 1.0144 -2.0627
H -0.9498 0.1596 -1.5387
H -2.2970 0.6347 0.3996
H -1.0693 1.8860 0.6492
H -1.4251 0.1414 2.6535
H 0.2290 0.4396 2.1040
H -1.5825 -1.8644 1.2665

19
CC(=O)[C@@H]1CC[C@H](Br)C1=O conformer 3, 6.2 kJ/mol
C 2.1969 0.2890 -0.9904
C 1.1142 -0.6970 -1.3239
O 1.1211 -1.3577 -2.3376
C -0.0531 -0.8226 -0.3563
C -1.2028 0.1452 -0.6757
C -1.9312 0.3002 0.6654
C -0.8132 0.3481 1.6891
Br -0.0157 2.1326 1.7561
C 0.2652 -0.5690 1.1138
O 1.1812 -1.0433 1.7328
H 2.7757 -0.0977 -0.1510
H 2.8408 0.4292 -1.8525
H 1.7702 1.2402 -0.6699
H -0.4107 -1.8532 -0.4253
H -0.8061 1.1109 -0.9931
H -1.8446 -0.2329 -1.4661
H -2.5846 1.1671 0.7081
H -2.5308 -0.5922 0.8641
H -1.0725 0.1033 2.7123

**CC(=O)[C@@H]1CC[C@@H](C(F)F)C1=O**

1: C1-C2-C4-C5 -164°; C6-C7-C8-F9 54° | 0.0
2: C1-C2-C4-C5 -168°; C6-C7-C8-F9 52° | 0.2
3: C1-C2-C4-C5 -165°; C6-C7-C8-F9 -167° | 7.3
4: C1-C2-C4-C5 -166°; C6-C7-C8-F9 -179° | 8.3
5: C1-C2-C4-C5 122°; C6-C7-C8-F9 -64° | 12.7

**CC(=O)[C@@H]1CC[C@H](C(F)F)C1=O**

1: C1-C2-C4-C5 -172°; C6-C7-C8-F9 64° | 0.0
2: C1-C2-C4-C5 -169°; C6-C7-C8-F9 67° | 5.5
3: C1-C2-C4-C5 -167°; C6-C7-C8-F9 168° | 6.0
4: C1-C2-C4-C5 79°; C6-C7-C8-F9 65° | 8.7
5: C1-C2-C4-C5 -172°; C6-C7-C8-F9 -69° | 10.0

**CC(=O)[C@@H]1CC[C@H](C(N)=O)C1=O**

1: C1-C2-C4-C5 -169°; C6-C7-C8-N9 -166°; C7-C8-N9-H22 20°; hydrogen bond N9-H···O12 2.06 Å | 0.0
2: C1-C2-C4-C5 -165°; C6-C7-C8-N9 -172°; C7-C8-N9-H22 173°; hydrogen bond N9-H···O12 2.20 Å | 1.5
3: C1-C2-C4-C5 78°; C6-C7-C8-N9 -179°; C7-C8-N9-H22 172°; hydrogen bond N9-H···O12 2.29 Å | 5.4

**CC(=O)[C@@H]1CC[C@@H]([C@@H]2CO2)C1=O**

1: C1-C2-C4-C5 -167°; C6-C7-C8-C9 151° | 0.0
2: C1-C2-C4-C5 -166°; C6-C7-C8-C9 143° | 4.2
3: C1-C2-C4-C5 -165°; C6-C7-C8-C9 31° | 7.6
4: C1-C2-C4-C5 -165°; C6-C7-C8-C9 -86° | 9.9
5: C1-C2-C4-C5 79°; C6-C7-C8-C9 141° | 13.0

**CC(=O)[C@@H]1CC[C@H](CN)C1=O**

1: C1-C2-C4-C5 -167°; C6-C7-C8-N9 169°; C7-C8-N9-H23 -177° | 0.0
2: C1-C2-C4-C5 -171°; C6-C7-C8-N9 -66°; C7-C8-N9-H23 -82° | 1.3
3: C1-C2-C4-C5 -167°; C6-C7-C8-N9 66°; C7-C8-N9-H23 -69° | 2.9